## Calculated bond dissociation enthalpies (gas phase, 298.15 K, some bonds left out, machine-learned potential, ±2 kJ/mol)

### C#CC(=O)CC(=O)C(C)C

| bond | radicals formed | bond dissociation enthalpy (kJ/mol) |
| --- | --- | --- |
| C-H | [C]#CC(=O)CC(=O)C(C)C + hydrogen atom ([H]) | 554.2 |
| C-C | [C]#C + CC(C)C(=O)C[C]=O | 479.0 |
| C-H | C#CC(=O)CC(=O)C([CH2])C + hydrogen atom ([H]) | 423.3 |
| C-H | C#CC(=O)[CH]C(=O)C(C)C + hydrogen atom ([H]) | 381.1 |
| C-H | C#CC(=O)CC(=O)[C](C)C + hydrogen atom ([H]) | 364.4 |
| C-C | C#CC(=O)C[C]=O + isopropyl radical (C[CH]C) | 346.9 |
| C-C | C#CC(=O)CC(=O)[CH]C + methyl radical ([CH3]) | 333.0 |
| C-C | C#C[C]=O + [CH2]C(=O)C(C)C | 317.8 |
| C-C | C#CC([CH2])=O + CC(C)[C]=O | 314.8 |

### CC(=O)Oc1ccc(C(F)(F)F)cn1

| bond | radicals formed | bond dissociation enthalpy (kJ/mol) |
| --- | --- | --- |
| C-F | CC(=O)Oc1ccc([C](F)F)cn1 + fluorine atom ([F]) | 500.7 |
| C-H | CC(=O)Oc1[c]cc(C(F)(F)F)cn1 + hydrogen atom ([H]) | 478.1 |
| C-H | CC(=O)Oc1c[c]c(C(F)(F)F)cn1 + hydrogen atom ([H]) | 477.8 |
| C-C | CC(=O)Oc1cc[c]cn1 + F[C](F)F | 462.8 |
| C-H | CC(=O)Oc1ccc(C(F)(F)F)[c]n1 + hydrogen atom ([H]) | 456.9 |
| C-O | CC([O])=O + FC(F)(F)c1cc[c]nc1 | 412.9 |
| C-H | [CH2]C(=O)Oc1ccc(C(F)(F)F)cn1 + hydrogen atom ([H]) | 412.5 |
| C-C | methyl radical ([CH3]) + O=[C]Oc1ccc(C(F)(F)F)cn1 | 388.7 |
| C-O | acetyl radical (C[C]=O) + [O]c1ccc(C(F)(F)F)cn1 | 344.4 |

### CN(C)C1CCSO1

| bond | radicals formed | bond dissociation enthalpy (kJ/mol) |
| --- | --- | --- |
| C-H | CN(C)C1[CH]CSO1 + hydrogen atom ([H]) | 410.3 |
| C-H | [CH2]N(C)C1CCSO1 + hydrogen atom ([H]) | 393.7 |
| C-N | C[N]C + [CH]1CCSO1 | 338.5 |
| C-N | methyl radical ([CH3]) + C[N]C1CCSO1 | 334.9 |